# Reaction energies (computed, gas phase, 298.15 K, machine-learned potential, ±0.7 kcal/mol)

reaction: type, ΔH (kcal/mol), Gibbs energy of reaction (kcal/mol), log10 K
N#Cc1cnncc1B(O)O + nitric acid (O[N+](=O)[O-]) -> N#Cc1cnnc([N+](=O)[O-])c1B(O)O + water (O): nitration of the aromatic ring with nitric acid, -24.8, -23.3, 17.1
N#Cc1cnncn1 + chlorine (ClCl) -> N#Cc1cnnc(Cl)n1 + hydrogen chloride (Cl): chlorination of the aromatic ring, -27.2, -26.7, 19.6